**Acidities of NC(=O)C1CC(Cc2ccccc2)CO1, calculated (gas phase, 298.15 K, machine-learned potential, ±0.6 kcal/mol)**

| ion formed | atom | deprotonation enthalpy (kcal/mol) |
| --- | --- | --- |
| [NH-]C(=O)C1CC(Cc2ccccc2)CO1 | N | 358.0 |
| NC(=O)[C-]1CC(Cc2ccccc2)CO1 | C | 378.3 |